**Effects of one substituent, computed (isolated molecules, 298.15 K, from a machine-learned potential, ±0.5 kcal/mol)**

Bond dissociation enthalpy

{"substituent": "cyclopropyl", "molecule": "O=C(O)CNc1cccc(C2CC2)c1", "product": "O=C(O)CNc1[c]ccc(C2CC2)c1 + [H]", "bond_dissociation_enthalpy_kcal_per_mol": 112.2}
{"substituent": "H", "molecule": "O=C(O)CNc1ccccc1", "product": "O=C(O)CNc1[c]cccc1 + [H]", "bond_dissociation_enthalpy_kcal_per_mol": 112.7}
{"substituent": "carboxy", "molecule": "O=C(O)CNc1cccc(C(=O)O)c1", "product": "O=C(O)CNc1[c]ccc(C(=O)O)c1 + [H]", "bond_dissociation_enthalpy_kcal_per_mol": 112.8}
{"substituent": "ethyl", "molecule": "CCc1cccc(NCC(=O)O)c1", "product": "CCc1cc[c]c(NCC(=O)O)c1 + [H]", "bond_dissociation_enthalpy_kcal_per_mol": 113.0}
{"substituent": "isopropyl", "molecule": "CC(C)c1cccc(NCC(=O)O)c1", "product": "CC(C)c1cc[c]c(NCC(=O)O)c1 + [H]", "bond_dissociation_enthalpy_kcal_per_mol": 113.0}
{"substituent": "methyl", "molecule": "Cc1cccc(NCC(=O)O)c1", "product": "Cc1cc[c]c(NCC(=O)O)c1 + [H]", "bond_dissociation_enthalpy_kcal_per_mol": 113.0}
{"substituent": "tert-butyl", "molecule": "CC(C)(C)c1cccc(NCC(=O)O)c1", "product": "CC(C)(C)c1cc[c]c(NCC(=O)O)c1 + [H]", "bond_dissociation_enthalpy_kcal_per_mol": 113.1}
{"substituent": "aminomethyl", "molecule": "NCc1cccc(NCC(=O)O)c1", "product": "NCc1cc[c]c(NCC(=O)O)c1 + [H]", "bond_dissociation_enthalpy_kcal_per_mol": 113.1}
{"substituent": "cyano", "molecule": "N#Cc1cccc(NCC(=O)O)c1", "product": "N#Cc1cc[c]c(NCC(=O)O)c1 + [H]", "bond_dissociation_enthalpy_kcal_per_mol": 113.1}
{"substituent": "phenyl", "molecule": "O=C(O)CNc1cccc(-c2ccccc2)c1", "product": "O=C(O)CNc1[c]ccc(-c2ccccc2)c1 + [H]", "bond_dissociation_enthalpy_kcal_per_mol": 113.1}
{"substituent": "ethynyl", "molecule": "C#Cc1cccc(NCC(=O)O)c1", "product": "C#Cc1cc[c]c(NCC(=O)O)c1 + [H]", "bond_dissociation_enthalpy_kcal_per_mol": 113.2}
{"substituent": "vinyl", "molecule": "C=Cc1cccc(NCC(=O)O)c1", "product": "C=Cc1cc[c]c(NCC(=O)O)c1 + [H]", "bond_dissociation_enthalpy_kcal_per_mol": 113.2}
{"substituent": "methoxycarbonyl", "molecule": "COC(=O)c1cccc(NCC(=O)O)c1", "product": "COC(=O)c1cc[c]c(NCC(=O)O)c1 + [H]", "bond_dissociation_enthalpy_kcal_per_mol": 113.3}
{"substituent": "hydroxymethyl", "molecule": "O=C(O)CNc1cccc(CO)c1", "product": "O=C(O)CNc1[c]ccc(CO)c1 + [H]", "bond_dissociation_enthalpy_kcal_per_mol": 113.3}
{"substituent": "trifluoromethyl", "molecule": "O=C(O)CNc1cccc(C(F)(F)F)c1", "product": "O=C(O)CNc1[c]ccc(C(F)(F)F)c1 + [H]", "bond_dissociation_enthalpy_kcal_per_mol": 113.4}
{"substituent": "carbamoyl", "molecule": "NC(=O)c1cccc(NCC(=O)O)c1", "product": "NC(=O)c1cc[c]c(NCC(=O)O)c1 + [H]", "bond_dissociation_enthalpy_kcal_per_mol": 113.4}
{"substituent": "acetyl", "molecule": "CC(=O)c1cccc(NCC(=O)O)c1", "product": "CC(=O)c1cc[c]c(NCC(=O)O)c1 + [H]", "bond_dissociation_enthalpy_kcal_per_mol": 113.4}
{"substituent": "methylsulfonyl", "molecule": "CS(=O)(=O)c1cccc(NCC(=O)O)c1", "product": "CS(=O)(=O)c1cc[c]c(NCC(=O)O)c1 + [H]", "bond_dissociation_enthalpy_kcal_per_mol": 113.5}
{"substituent": "formyl", "molecule": "O=Cc1cccc(NCC(=O)O)c1", "product": "O=Cc1cc[c]c(NCC(=O)O)c1 + [H]", "bond_dissociation_enthalpy_kcal_per_mol": 113.5}
{"substituent": "dimethylamino", "molecule": "CN(C)c1cccc(NCC(=O)O)c1", "product": "CN(C)c1cc[c]c(NCC(=O)O)c1 + [H]", "bond_dissociation_enthalpy_kcal_per_mol": 113.6}
{"substituent": "bromo", "molecule": "O=C(O)CNc1cccc(Br)c1", "product": "O=C(O)CNc1[c]ccc(Br)c1 + [H]", "bond_dissociation_enthalpy_kcal_per_mol": 113.6}
{"substituent": "benzyl", "molecule": "O=C(O)CNc1cccc(Cc2ccccc2)c1", "product": "O=C(O)CNc1[c]ccc(Cc2ccccc2)c1 + [H]", "bond_dissociation_enthalpy_kcal_per_mol": 113.6}
{"substituent": "methylthio", "molecule": "CSc1cccc(NCC(=O)O)c1", "product": "CSc1cc[c]c(NCC(=O)O)c1 + [H]", "bond_dissociation_enthalpy_kcal_per_mol": 113.6}
{"substituent": "mercapto", "molecule": "O=C(O)CNc1cccc(S)c1", "product": "O=C(O)CNc1[c]ccc(S)c1 + [H]", "bond_dissociation_enthalpy_kcal_per_mol": 113.6}
{"substituent": "chloro", "molecule": "O=C(O)CNc1cccc(Cl)c1", "product": "O=C(O)CNc1[c]ccc(Cl)c1 + [H]", "bond_dissociation_enthalpy_kcal_per_mol": 113.6}
{"substituent": "amino", "molecule": "Nc1cccc(NCC(=O)O)c1", "product": "Nc1cc[c]c(NCC(=O)O)c1 + [H]", "bond_dissociation_enthalpy_kcal_per_mol": 113.8}
{"substituent": "nitro", "molecule": "O=C(O)CNc1cccc([N+](=O)[O-])c1", "product": "O=C(O)CNc1[c]ccc([N+](=O)[O-])c1 + [H]", "bond_dissociation_enthalpy_kcal_per_mol": 113.8}
{"substituent": "hydroxy", "molecule": "O=C(O)CNc1cccc(O)c1", "product": "O=C(O)CNc1[c]ccc(O)c1 + [H]", "bond_dissociation_enthalpy_kcal_per_mol": 113.8}
{"substituent": "acetoxy", "molecule": "CC(=O)Oc1cccc(NCC(=O)O)c1", "product": "CC(=O)Oc1cc[c]c(NCC(=O)O)c1 + [H]", "bond_dissociation_enthalpy_kcal_per_mol": 113.8}
{"substituent": "fluoro", "molecule": "O=C(O)CNc1cccc(F)c1", "product": "O=C(O)CNc1[c]ccc(F)c1 + [H]", "bond_dissociation_enthalpy_kcal_per_mol": 113.9}
{"substituent": "acetamido", "molecule": "CC(=O)Nc1cccc(NCC(=O)O)c1", "product": "CC(=O)Nc1cc[c]c(NCC(=O)O)c1 + [H]", "bond_dissociation_enthalpy_kcal_per_mol": 114.1}
{"substituent": "methoxy", "molecule": "COc1cccc(NCC(=O)O)c1", "product": "COc1cc[c]c(NCC(=O)O)c1 + [H]", "bond_dissociation_enthalpy_kcal_per_mol": 114.1}

Deprotonation enthalpy

{"substituent": "carboxymethyl", "molecule": "N#CCNC(=O)NCC(=O)O", "product": "N#CC[N-]C(=O)NCC(=O)O", "deprotonation_enthalpy_kcal_per_mol": 327.3}
{"substituent": "4-fluorophenyl", "molecule": "N#CCNC(=O)Nc1ccc(F)cc1", "product": "N#CC[N-]C(=O)Nc1ccc(F)cc1", "deprotonation_enthalpy_kcal_per_mol": 334.5}
{"substituent": "acetoxy", "molecule": "CC(=O)ONC(=O)NCC#N", "product": "CC(=O)ONC(=O)[N-]CC#N", "deprotonation_enthalpy_kcal_per_mol": 335.3}
{"substituent": "aminomethyl", "molecule": "N#CCNC(=O)NCN", "product": "N#CC[N-]C(=O)NCN", "deprotonation_enthalpy_kcal_per_mol": 342.7}
{"substituent": "allyl", "molecule": "C=CCNC(=O)NCC#N", "product": "C=CCNC(=O)[N-]CC#N", "deprotonation_enthalpy_kcal_per_mol": 343.6}
{"substituent": "methoxycarbonyl", "molecule": "COC(=O)NC(=O)NCC#N", "product": "COC(=O)NC(=O)[N-]CC#N", "deprotonation_enthalpy_kcal_per_mol": 343.7}
{"substituent": "H", "molecule": "N#CCNC(N)=O", "product": "N#CC[N-]C(N)=O", "deprotonation_enthalpy_kcal_per_mol": 345.0}
{"substituent": "isopropyl", "molecule": "CC(C)NC(=O)NCC#N", "product": "CC(C)NC(=O)[N-]CC#N", "deprotonation_enthalpy_kcal_per_mol": 345.2}
{"substituent": "methyl", "molecule": "CNC(=O)NCC#N", "product": "CNC(=O)[N-]CC#N", "deprotonation_enthalpy_kcal_per_mol": 345.9}

Hydrogenation of the C=N bond with [H][H]

{"substituent": "methoxy", "molecule": "C=CCCC(=N)OCOC", "product": "C=CCCC(N)OCOC", "reaction_enthalpy_kcal_per_mol": -16.0}
{"substituent": "carboxy", "molecule": "C=CCCC(=N)OCC(=O)O", "product": "C=CCCC(N)OCC(=O)O", "reaction_enthalpy_kcal_per_mol": -13.7}
{"substituent": "trimethylsilyl", "molecule": "C=CCCC(=N)OC[Si](C)(C)C", "product": "C=CCCC(N)OC[Si](C)(C)C", "reaction_enthalpy_kcal_per_mol": -13.2}
{"substituent": "dimethylamino", "molecule": "C=CCCC(=N)OCN(C)C", "product": "C=CCCC(N)OCN(C)C", "reaction_enthalpy_kcal_per_mol": -12.7}
{"substituent": "cyanomethyl", "molecule": "C=CCCC(=N)OCCC#N", "product": "C=CCCC(N)OCCC#N", "reaction_enthalpy_kcal_per_mol": -12.4}
{"substituent": "H", "molecule": "C=CCCC(=N)OC", "product": "C=CCCC(N)OC", "reaction_enthalpy_kcal_per_mol": -12.2}